Computed heats of reaction (isolated molecules, 298.15 K, machine-learned potential, ±0.7 kcal/mol):

| reaction | heat of reaction (kcal/mol) |
| --- | --- |
| C=CN=CC=Cc1ccc([N+](=O)[O-])cc1 + hydrogen ([H][H]) -> CCN=CC=Cc1ccc([N+](=O)[O-])cc1 | -26.4 |
| C=C(C=CC1CCC1)C1CCC1 + hydrogen ([H][H]) -> CC(C=CC1CCC1)C1CCC1 | -25.6 |
| NS(=O)(=O)C1CC1 + chlorine (ClCl) -> NS(=O)(=O)C1CC1Cl + hydrogen chloride (Cl) | -26.2 |
| C#CCNC(=O)C(N)OC + methane (C) -> C#CCNC=O + COC(C)N | 7.6 |